Reaction enthalpies from bond strengths (computed, isolated molecules, 298.15 K, bond dissociation enthalpies in kcal/mol, ±0.5 kcal/mol)

CCCC(=O)NCCl + OO → OCCl + CCCC(=O)NO
Broken: C-N in CCCC(=O)NCCl 94.9, O-O in OO 50.1
Formed: C-O in OCCl 94.6, N-O in CCCC(=O)NO 70.6
ΔH = 145.0 - 165.2 = -20.2 kcal/mol